Proton affinities, calculated (isolated molecules, 298.15 K, machine-learned potential, ±0.6 kcal/mol)

C=C(C)COCOCCCO:

ion formed: atom; proton affinity (kcal/mol)
C=C(C)C[OH+]COCCCO: O; 215.1
C=C(C)COCOCCC[OH2+]: O; 213.4
C=C(C)COC[OH+]CCCO: O; 211.4

COc1ccc(C=CC2CC2Cl)cc1:

C[OH+]c1ccc(C=CC2CC2Cl)cc1: O; 188.0

CN(C)COC(=O)c1ccccc1:

C[NH+](C)COC(=O)c1ccccc1: N; 227.8

CC(=O)NCNc1cccc(C(C)=O)c1:

CC(=O)NC[NH2+]c1cccc(C(C)=O)c1: N; 222.8
CC(=O)NCNc1cccc(C(C)=[OH+])c1: O; 222.7
CC(=O)c1cccc(NCNC(C)=[OH+])c1: O; 220.5

CC(=O)c1cc2cccc(C(=O)O)c2[nH]1:

CC(=O)c1cc2cccc(C(O)=[OH+])c2[nH]1: O; 199.9

NC(=S)Nc1ccc(F)cc1:

NC(=[SH+])Nc1ccc(F)cc1: S; 218.7

c1cc2cnncc2s1:

c1cc2c[nH+]ncc2s1: N; 226.2
c1cc2cn[nH+]cc2s1: N; 225.9

CCc1ccc2ccc(C(C)=O)cc2n1:

CCc1ccc2ccc(C(C)=O)cc2[nH+]1: N; 230.0
CCc1ccc2ccc(C(C)=[OH+])cc2n1: O; 207.8